# Conformers (computed, gas phase, atoms numbered as in the SMILES, hydrogens last, ±0.004 eV)

## CC(=O)OC[C@H](CC=O)c1cccs1

conformer: shape | energy above the lowest (eV)
- 1: C1-C2-O4-C5 175°; C2-O4-C5-C6 -81°; O4-C5-C6-C7 -57°; C5-C6-C7-C8 83°; C6-C7-C8-O9 13° | 0.000
- 2: C1-C2-O4-C5 -178°; C2-O4-C5-C6 159°; O4-C5-C6-C7 56°; C5-C6-C7-C8 68°; C6-C7-C8-O9 6° | 0.019
- 3: C1-C2-O4-C5 -177°; C2-O4-C5-C6 172°; O4-C5-C6-C7 57°; C5-C6-C7-C8 160°; C6-C7-C8-O9 -13° | 0.027
- 4: C1-C2-O4-C5 177°; C2-O4-C5-C6 105°; O4-C5-C6-C7 -64°; C5-C6-C7-C8 167°; C6-C7-C8-O9 -15° | 0.040
- 5: C1-C2-O4-C5 -180°; C2-O4-C5-C6 174°; O4-C5-C6-C7 57°; C5-C6-C7-C8 68°; C6-C7-C8-O9 5° | 0.052

## CC(C)(C)C(CC=O)CC=O

- 1: C1-C2-C5-C6 -169°; C2-C5-C6-C7 180°; C5-C6-C7-O8 104°; C2-C5-C9-C10 -145°; C5-C9-C10-O11 7° | 0.000
- 2: C1-C2-C5-C6 -68°; C2-C5-C6-C7 163°; C5-C6-C7-O8 105°; C2-C5-C9-C10 -93°; C5-C9-C10-O11 -9° | 0.010
- 3: C1-C2-C5-C6 -166°; C2-C5-C6-C7 177°; C5-C6-C7-O8 -10°; C2-C5-C9-C10 86°; C5-C9-C10-O11 3° | 0.049
- 4: C1-C2-C5-C6 -172°; C2-C5-C6-C7 -159°; C5-C6-C7-O8 4°; C2-C5-C9-C10 -62°; C5-C9-C10-O11 126° | 0.071
- 5: C1-C2-C5-C6 64°; C2-C5-C6-C7 82°; C5-C6-C7-O8 6°; C2-C5-C9-C10 92°; C5-C9-C10-O11 13° | 0.091

## CC(C)(C)[C@H](CC=O)CCC(=O)O

- 1: C1-C2-C5-C6 58°; C2-C5-C6-C7 164°; C5-C6-C7-O8 -4°; C2-C5-C9-C10 -104°; C5-C9-C10-C11 179° | 0.000
- 2: C1-C2-C5-C6 -166°; C2-C5-C6-C7 83°; C5-C6-C7-O8 -140°; C2-C5-C9-C10 -157°; C5-C9-C10-C11 71° | 0.012
- 3: C1-C2-C5-C6 -48°; C2-C5-C6-C7 86°; C5-C6-C7-O8 -137°; C2-C5-C9-C10 -163°; C5-C9-C10-C11 56° | 0.036
- 4: C1-C2-C5-C6 -49°; C2-C5-C6-C7 93°; C5-C6-C7-O8 11°; C2-C5-C9-C10 -157°; C5-C9-C10-C11 -175° | 0.041
- 5: C1-C2-C5-C6 178°; C2-C5-C6-C7 163°; C5-C6-C7-O8 -3°; C2-C5-C9-C10 -103°; C5-C9-C10-C11 175° | 0.046

## CC(C)(C)[C@H](CC=O)CCCl

- 1: C1-C2-C5-C6 57°; C2-C5-C6-C7 164°; C5-C6-C7-O8 -4°; C2-C5-C9-C10 -104°; C5-C9-C10-Cl11 178° | 0.000
- 2: C1-C2-C5-C6 -50°; C2-C5-C6-C7 94°; C5-C6-C7-O8 11°; C2-C5-C9-C10 -157°; C5-C9-C10-Cl11 -177° | 0.017
- 3: C1-C2-C5-C6 73°; C2-C5-C6-C7 84°; C5-C6-C7-O8 -141°; C2-C5-C9-C10 -159°; C5-C9-C10-Cl11 65° | 0.025
- 4: C1-C2-C5-C6 177°; C2-C5-C6-C7 148°; C5-C6-C7-O8 -15°; C2-C5-C9-C10 -175°; C5-C9-C10-Cl11 -84° | 0.025
- 5: C1-C2-C5-C6 -48°; C2-C5-C6-C7 84°; C5-C6-C7-O8 -139°; C2-C5-C9-C10 -153°; C5-C9-C10-Cl11 -175° | 0.054

## CC(C)(C)[C@H](CC=O)C[N+](=O)[O-]

- 1: C1-C2-C5-C6 173°; C2-C5-C6-C7 163°; C5-C6-C7-O8 -5°; C2-C5-C9-N10 65°; C5-C9-N10-O11 -108° | 0.000
- 2: C1-C2-C5-C6 -49°; C2-C5-C6-C7 92°; C5-C6-C7-O8 9°; C2-C5-C9-N10 -164°; C5-C9-N10-O11 -99° | 0.051
- 3: C1-C2-C5-C6 -69°; C2-C5-C6-C7 162°; C5-C6-C7-O8 1°; C2-C5-C9-N10 -78°; C5-C9-N10-O11 -38° | 0.067
- 4: C1-C2-C5-C6 -49°; C2-C5-C6-C7 87°; C5-C6-C7-O8 -136°; C2-C5-C9-N10 -167°; C5-C9-N10-O11 -116° | 0.072
- 5: C1-C2-C5-C6 -58°; C2-C5-C6-C7 96°; C5-C6-C7-O8 12°; C2-C5-C9-N10 64°; C5-C9-N10-O11 -119° | 0.085

## CC(C)(C)C[C@H](CC=O)C(F)F

- 1: C1-C2-C5-C6 176°; C2-C5-C6-C7 -99°; C5-C6-C7-C8 166°; C6-C7-C8-O9 -1°; C5-C6-C10-F11 -59° | 0.000
- 2: C1-C2-C5-C6 -65°; C2-C5-C6-C7 -101°; C5-C6-C7-C8 -65°; C6-C7-C8-O9 -3°; C5-C6-C10-F11 177° | 0.020
- 3: C1-C2-C5-C6 81°; C2-C5-C6-C7 -61°; C5-C6-C7-C8 -57°; C6-C7-C8-O9 -11°; C5-C6-C10-F11 179° | 0.064
- 4: C1-C2-C5-C6 -157°; C2-C5-C6-C7 -66°; C5-C6-C7-C8 173°; C6-C7-C8-O9 -5°; C5-C6-C10-F11 -56° | 0.094
- 5: C1-C2-C5-C6 175°; C2-C5-C6-C7 -99°; C5-C6-C7-C8 165°; C6-C7-C8-O9 147°; C5-C6-C10-F11 63° | 0.100